Computed conformers of c1cncc(C[C@@H]2C[C@H]3CCCC[C@H]3N2)c1 (isolated molecules, atoms numbered as in the SMILES, hydrogens last, from a machine-learned potential, ±0.4 kJ/mol)

conformer	shape	energy above the lowest (kJ/mol)
1	C4-C5-C6-C7 98°; C5-C6-C7-C8 -174°; C8 on C9 equatorial; N15 on C14 axial	0.00
2	C4-C5-C6-C7 -84°; C5-C6-C7-C8 -176°; C8 on C9 equatorial; N15 on C14 axial	2.16
3	C4-C5-C6-C7 103°; C5-C6-C7-C8 -64°; C8 on C9 equatorial; N15 on C14 axial	2.42
4	C4-C5-C6-C7 73°; C5-C6-C7-C8 178°; C8 on C9 equatorial; N15 on C14 axial	3.25
5	C4-C5-C6-C7 89°; C5-C6-C7-C8 63°; C8 on C9 equatorial; N15 on C14 axial	3.77